Enthalpies of homolysis, computed (isolated molecules, 298.15 K, machine-learned potential, ±0.5 kcal/mol)

NC(=O)CN(C=O)CC1CCC1:

bond	radicals formed	enthalpy of homolysis (kcal/mol)
N-H	[NH]C(=O)CN(C=O)CC1CCC1 + hydrogen atom ([H])	115.9
C-N	amino radical ([NH2]) + O=[C]CN(C=O)CC1CCC1	103.0
C-H	NC(=O)CN(C=O)CC1[CH]CC1 + hydrogen atom ([H])	100.6
C-H	NC(=O)CN(C=O)CC1C[CH]C1 + hydrogen atom ([H])	100.0
C-H	NC(=O)CN(C=O)C[C]1CCC1 + hydrogen atom ([H])	98.1
C-N	NC(=O)C[N]C=O + [CH2]C1CCC1	96.4
C-H	NC(=O)CN([C]=O)CC1CCC1 + hydrogen atom ([H])	96.2
C-N	NC(=O)C[N]CC1CCC1 + formyl radical ([CH]=O)	94.6
C-H	NC(=O)CN([CH]C1CCC1)C=O + hydrogen atom ([H])	94.5
C-H	NC(=O)[CH]N(C=O)CC1CCC1 + hydrogen atom ([H])	94.3
C-N	[CH2]C(N)=O + O=C[N]CC1CCC1	92.9
C-C	[CH2]N(C=O)CC(N)=O + [CH]1CCC1	86.6
C-C	N[C]=O + [CH2]N(C=O)CC1CCC1	83.3

CCc1cccc(NCC#N)c1:

bond	radicals formed	enthalpy of homolysis (kcal/mol)
C-H	CCc1[c]ccc(NCC#N)c1 + hydrogen atom ([H])	113.7
C-H	CCc1cc[c]c(NCC#N)c1 + hydrogen atom ([H])	112.9
C-H	CCc1c[c]cc(NCC#N)c1 + hydrogen atom ([H])	112.5
C-H	CCc1[c]c(NCC#N)ccc1 + hydrogen atom ([H])	112.2
C-C	[CH2]Nc1cccc(CC)c1 + [C]#N	108.9
C-C	ethyl radical ([CH2]C) + N#CCNc1c[c]ccc1	102.6
C-H	[CH2]Cc1cccc(NCC#N)c1 + hydrogen atom ([H])	101.7
C-N	CCc1c[c]ccc1 + N#CC[NH]	101.5
N-H	CCc1cccc([N]CC#N)c1 + hydrogen atom ([H])	88.5
C-H	C[CH]c1cccc(NCC#N)c1 + hydrogen atom ([H])	88.1
C-H	CCc1cccc(N[CH]C#N)c1 + hydrogen atom ([H])	81.6
C-C	methyl radical ([CH3]) + [CH2]c1cccc(NCC#N)c1	77.7
C-N	CCc1cccc([NH])c1 + [CH2]C#N	63.5